Computed bonds broken and formed (isolated molecules, 298.15 K, bond dissociation enthalpies in kcal/mol, ±0.5 kcal/mol):

COc1ccc2cc(C)oc2c1 + chlorine (ClCl) → hydrogen chloride (Cl) + COc1cc2oc(C)cc2cc1Cl: ΔH -27.2 kcal/mol
  broken: H-C in COc1ccc2cc(C)oc2c1 113.5, Cl-Cl in chlorine (ClCl) 57.8
  formed: H-Cl in hydrogen chloride (Cl) 103.0, C-Cl in COc1cc2oc(C)cc2cc1Cl 95.5

COCC(C)CC#N + hydrogen chloride (Cl) → N#CCCl + CCCOC: ΔH 16.8 kcal/mol
  broken: C-C in COCC(C)CC#N 84.6, Cl-H in hydrogen chloride (Cl) 103.0
  formed: C-Cl in N#CCCl 71.1, C-H in CCCOC 99.7